## Enthalpies of homolysis (computed, isolated molecules, 298.15 K, ±2 kJ/mol)

### C#Cc1cc(-c2ccc(OC)cc2)on1

| bond | radicals formed | enthalpy of homolysis (kJ/mol) |
| --- | --- | --- |
| C-C | [C]#C + COc1ccc(-c2c[c]no2)cc1 | 593 |
| C-C | C#Cc1c[c]on1 + COc1cc[c]cc1 | 537 |
| C-O | C#Cc1cc(-c2cc[c]cc2)on1 + C[O] | 430 |
| C-O | C#Cc1cc(-c2ccc([O])cc2)on1 + [CH3] | 267 |
| C-H | [C]#Cc1cc(-c2ccc(OC)cc2)on1 + [H] | 560 |
| C-H | C#Cc1[c]c(-c2ccc(OC)cc2)on1 + [H] | 509 |
| C-H | C#Cc1cc(-c2[c]cc(OC)cc2)on1 + [H] | 472 |
| C-H | C#Cc1cc(-c2c[c]c(OC)cc2)on1 + [H] | 473 |
| C-H | C#Cc1cc(-c2ccc(O[CH2])cc2)on1 + [H] | 410 |

### NC(=O)CC(=O)c1cccc([N+](=O)[O-])c1

| bond | radicals formed | enthalpy of homolysis (kJ/mol) |
| --- | --- | --- |
| C-N | [NH2] + O=[C]CC(=O)c1cccc([N+](=O)[O-])c1 | 423 |
| C-C | N[C]=O + [CH2]C(=O)c1cccc([N+](=O)[O-])c1 | 341 |
| C-C | [CH2]C(N)=O + O=[C]c1cccc([N+](=O)[O-])c1 | 344 |
| C-C | NC(=O)C[C]=O + O=[N+]([O-])c1c[c]ccc1 | 413 |
| N-H | [NH]C(=O)CC(=O)c1cccc([N+](=O)[O-])c1 + [H] | 477 |
| C-H | NC(=O)[CH]C(=O)c1cccc([N+](=O)[O-])c1 + [H] | 383 |
| C-H | NC(=O)CC(=O)c1[c]ccc([N+](=O)[O-])c1 + [H] | 474 |
| C-H | NC(=O)CC(=O)c1c[c]cc([N+](=O)[O-])c1 + [H] | 476 |
| C-H | NC(=O)CC(=O)c1cc[c]c([N+](=O)[O-])c1 + [H] | 484 |
| C-H | NC(=O)CC(=O)c1[c]c([N+](=O)[O-])ccc1 + [H] | 482 |
| C-N | NC(=O)CC(=O)c1c[c]ccc1 + O=[N+][O-] | 302 |

### Fc1ccc(C(F)F)o1

| bond | radicals formed | enthalpy of homolysis (kJ/mol) |
| --- | --- | --- |
| C-F | [F] + FC(F)c1cc[c]o1 | 546 |
| C-C | Fc1cc[c]o1 + F[CH]F | 472 |
| C-F | F[CH]c1ccc(F)o1 + [F] | 441 |
| C-H | Fc1[c]cc(C(F)F)o1 + [H] | 514 |
| C-H | Fc1c[c]c(C(F)F)o1 + [H] | 504 |
| C-H | F[C](F)c1ccc(F)o1 + [H] | 424 |

### O=[N+]([O-])COCCc1ccccc1

| bond | radicals formed | enthalpy of homolysis (kJ/mol) |
| --- | --- | --- |
| C-O | [CH2][N+](=O)[O-] + [O]CCc1ccccc1 | 365 |
| C-O | [O]C[N+](=O)[O-] + [CH2]Cc1ccccc1 | 372 |
| C-C | [CH2]OC[N+](=O)[O-] + [CH2]c1ccccc1 | 327 |
| C-C | [CH2]COC[N+](=O)[O-] + [c]1ccccc1 | 435 |
| C-H | O=[N+]([O-])[CH]OCCc1ccccc1 + [H] | 390 |
| C-H | O=[N+]([O-])CO[CH]Cc1ccccc1 + [H] | 411 |
| C-H | O=[N+]([O-])COC[CH]c1ccccc1 + [H] | 374 |
| C-H | O=[N+]([O-])COCCc1[c]cccc1 + [H] | 471 |
| C-H | O=[N+]([O-])COCCc1c[c]ccc1 + [H] | 472 |
| C-H | O=[N+]([O-])COCCc1cc[c]cc1 + [H] | 473 |
| C-N | O=[N+][O-] + [CH2]OCCc1ccccc1 | 248 |

### ClCNCCc1ccccc1

| bond | radicals formed | enthalpy of homolysis (kJ/mol) |
| --- | --- | --- |
| C-Cl | [Cl] + [CH2]NCCc1ccccc1 | 342 |
| C-N | [CH2]Cl + [NH]CCc1ccccc1 | 365 |
| C-N | [NH]CCl + [CH2]Cc1ccccc1 | 370 |
| C-C | [CH2]NCCl + [CH2]c1ccccc1 | 305 |
| C-C | [CH2]CNCCl + [c]1ccccc1 | 434 |
| C-H | Cl[CH]NCCc1ccccc1 + [H] | 400 |
| N-H | ClC[N]CCc1ccccc1 + [H] | 419 |
| C-H | ClCN[CH]Cc1ccccc1 + [H] | 391 |
| C-H | ClCNC[CH]c1ccccc1 + [H] | 375 |
| C-H | ClCNCCc1[c]cccc1 + [H] | 471 |
| C-H | ClCNCCc1c[c]ccc1 + [H] | 471 |
| C-H | ClCNCCc1cc[c]cc1 + [H] | 473 |

### C#CCOC(=O)NCC

| bond | radicals formed | enthalpy of homolysis (kJ/mol) |
| --- | --- | --- |
| C-C | [C]#C + [CH2]OC(=O)NCC | 506 |
| C-O | C#C[CH2] + CCNC([O])=O | 312 |
| C-O | C#CC[O] + CCN[C]=O | 416 |
| C-N | C#CCO[C]=O + CC[NH] | 428 |
| C-N | C#CCOC([NH])=O + [CH2]C | 404 |
| C-C | C#CCOC(=O)N[CH2] + [CH3] | 353 |
| C-H | [C]#CCOC(=O)NCC + [H] | 558 |
| C-H | C#C[CH]OC(=O)NCC + [H] | 363 |
| N-H | C#CCOC(=O)[N]CC + [H] | 452 |
| C-H | C#CCOC(=O)N[CH]C + [H] | 392 |
| C-H | C#CCOC(=O)NC[CH2] + [H] | 428 |

### CN(C)C(C#N)C[N+](=O)[O-]

| bond | radicals formed | enthalpy of homolysis (kJ/mol) |
| --- | --- | --- |
| C-N | [CH3] + C[N]C(C#N)C[N+](=O)[O-] | 340 |
| C-N | C[N]C + N#C[CH]C[N+](=O)[O-] | 308 |
| C-C | CN(C)[CH]C[N+](=O)[O-] + [C]#N | 446 |
| C-C | CN(C)[CH]C#N + [CH2][N+](=O)[O-] | 295 |
| C-H | [CH2]N(C)C(C#N)C[N+](=O)[O-] + [H] | 404 |
| C-H | CN(C)[C](C#N)C[N+](=O)[O-] + [H] | 342 |
| C-H | CN(C)C(C#N)[CH][N+](=O)[O-] + [H] | 420 |
| C-N | [CH2]C(C#N)N(C)C + O=[N+][O-] | 250 |